Bond dissociation enthalpies, calculated (gas phase, 298.15 K, from a machine-learned potential, ±0.02 eV):

c1cnc(C2CCC2)nc1:

| bond | radicals formed | bond dissociation enthalpy (eV) |
| --- | --- | --- |
| C-H | [c]1cnc(C2CCC2)nc1 + hydrogen atom ([H]) | 4.965 |
| C-H | [c]1ccnc(C2CCC2)n1 + hydrogen atom ([H]) | 4.594 |
| C-C | [c]1ncccn1 + [CH]1CCC1 | 4.484 |
| C-H | [CH]1CCC1c1ncccn1 + hydrogen atom ([H]) | 4.385 |
| C-H | [CH]1CC(c2ncccn2)C1 + hydrogen atom ([H]) | 4.353 |
| C-H | c1cnc([C]2CCC2)nc1 + hydrogen atom ([H]) | 3.825 |

c1cnc(C2CO2)nc1:

| bond | radicals formed | bond dissociation enthalpy (eV) |
| --- | --- | --- |
| C-H | [c]1cnc(C2CO2)nc1 + hydrogen atom ([H]) | 4.977 |
| C-C | [c]1ncccn1 + [CH]1CO1 | 4.639 |
| C-H | [c]1ccnc(C2CO2)n1 + hydrogen atom ([H]) | 4.619 |
| C-H | [CH]1OC1c1ncccn1 + hydrogen atom ([H]) | 4.499 |
| C-H | c1cnc([C]2CO2)nc1 + hydrogen atom ([H]) | 4.258 |